Calculated reaction energies (isolated molecules, 298.15 K, from a machine-learned potential, ±0.6 kcal/mol)

reaction	type	ΔH (kcal/mol)	Gibbs energy of reaction (kcal/mol)	log10 K
propane (CCC) + 1-propanol (CCCO) -> CCCCCO + methane (C)	reverse of the exchange of groups with methane	-2.5	-1.1	0.8
O=C(CCl)OPCB(O)O + hydrogen chloride (Cl) -> CC(=O)OPCB(O)O + chlorine (ClCl)	reverse of the chlorination of a saturated carbon	24.1	23.3	-17.1